Geometry, calculated (gas phase, Å, at the energy minimum)

15
C5H7BrOS
Br 1.18 1.66 -1.98
H 0.87 -0.80 -2.02
C 0.19 0.12 1.14
H 0.94 -1.88 2.17
S -0.30 -1.44 1.95
H -1.51 0.52 -1.76
H -1.95 0.50 0.89
O 2.34 -0.61 0.25
H -0.89 1.76 0.26
H -1.31 -1.03 -0.92
H 0.62 0.80 1.88
C -1.01 0.68 0.38
C 1.21 -0.23 0.06
C -0.94 -0.00 -0.99
C 0.54 -0.06 -1.30
SMILES: O=C1[C@H](S)CC[C@H]1Br

15
C5H7BrOS
H 0.01 0.37 2.07
H -1.44 0.66 -2.72
C 0.65 -0.10 1.32
C -0.44 0.81 -0.62
H -1.17 1.48 -0.14
C 0.88 0.87 0.15
H 1.13 1.88 0.48
C -0.96 -0.60 -0.39
O -1.91 -1.10 -0.95
H -0.70 -1.87 1.37
H 1.69 0.51 -0.48
S -0.29 1.24 -2.36
H 1.57 -0.41 1.80
C -0.11 -1.25 0.70
Br 1.10 -2.47 -0.23
SMILES: O=C1[C@@H](Br)CC[C@H]1S

18
C6H8F2OS
C 0.18 -0.91 0.55
H 2.70 -0.87 -0.54
F 2.45 0.91 0.31
H -1.44 -2.16 2.32
C 0.64 -0.19 -0.71
F 2.52 0.62 -1.86
H 0.23 1.86 -0.21
C -1.07 -0.22 1.07
C 2.13 0.05 -0.69
H -0.38 1.42 -1.80
C -0.23 1.06 -0.78
O 0.72 -1.86 1.05
H -0.74 0.44 1.88
H -2.12 -0.01 -0.79
S -2.31 -1.37 1.69
H 0.43 -0.86 -1.55
C -1.54 0.62 -0.12
H -2.17 1.46 0.19
SMILES: O=C1[C@H](S)CC[C@H]1C(F)F

18
C6H8F2OS
C -1.27 -1.75 0.07
H 2.39 1.02 -0.38
C 0.30 1.59 -0.08
H -1.09 2.21 -1.90
C -0.87 0.71 0.34
H 1.06 -0.95 -1.01
F -0.85 -2.98 0.46
F -1.27 -1.75 -1.29
H 1.73 -1.41 0.55
H -2.30 -1.62 0.40
S 0.18 1.81 -1.89
H 0.26 2.56 0.41
H 1.81 0.93 1.28
C 1.08 -0.70 0.05
O -2.01 1.06 0.46
H -0.33 -0.81 1.69
C 1.53 0.76 0.24
C -0.34 -0.70 0.60
SMILES: O=C1[C@@H](C(F)F)CC[C@H]1S

18
C6H9ClOS
H 0.99 2.78 0.63
C 0.61 -0.04 1.22
C -0.11 -1.37 0.97
C -0.60 0.08 -0.87
H 0.63 -1.62 -1.03
C -0.10 0.94 0.28
H 0.08 2.72 -0.90
C -0.32 -1.38 -0.54
O -1.13 0.50 -1.87
C 0.68 2.15 -0.20
H 1.66 -0.13 0.93
H -1.88 -1.78 -2.23
Cl 2.17 1.66 -1.06
H 0.45 -2.23 1.32
H -1.00 1.32 0.77
H 0.57 0.27 2.26
S -1.61 -2.50 -1.13
H -1.09 -1.37 1.46
SMILES: O=C1[C@H](CCl)CC[C@H]1S

18
C6H9ClOS
C -0.10 0.99 0.63
C 0.50 -1.06 -0.49
H -0.04 2.14 -1.83
H -2.55 0.62 1.72
C 0.57 0.46 -0.63
H -1.07 0.71 -2.00
H 1.31 -1.57 -1.01
C -0.05 1.06 -1.87
H 0.17 -2.28 1.31
C -0.31 -0.16 1.60
Cl 0.85 0.57 -3.33
O -0.41 2.14 0.83
C 0.53 -1.29 1.03
H 1.55 -1.19 1.40
H -0.44 -1.42 -0.91
H 1.62 0.78 -0.57
S -2.07 -0.61 1.49
H -0.07 0.12 2.63
SMILES: O=C1[C@H](CCl)CC[C@@H]1S